Conformers (calculated, isolated molecules, atoms numbered as in the SMILES, hydrogens last, machine-learned potential, ±0.4 kJ/mol):

FC(F)c1n[nH]cc1/C=N/[C@]12CC[C@@H](Br)C[C@H]1COC2:

conformer: shape | energy above the lowest (kJ/mol)
1: F1-C2-C4-N5 -122°; C7-C8-C9-N10 -6°; C9-N10-C11-C12 -144°; N10 on C11 equatorial; C20 on C11 axial; Br15 on C14 equatorial; C18 on C17 equatorial | 0.0
2: F1-C2-C4-N5 -121°; C7-C8-C9-N10 0°; C9-N10-C11-C12 -72°; N10 on C11 equatorial; C20 on C11 axial; Br15 on C14 equatorial; C18 on C17 equatorial | 3.4
3: F1-C2-C4-N5 17°; C7-C8-C9-N10 -177°; C9-N10-C11-C12 -142°; N10 on C11 equatorial; C20 on C11 axial; Br15 on C14 equatorial; C18 on C17 equatorial | 6.7
4: F1-C2-C4-N5 -122°; C7-C8-C9-N10 5°; C9-N10-C11-C12 -78°; N10 on C11 axial; C20 on C11 equatorial; Br15 on C14 axial; C18 on C17 axial | 10.1

C=C[C@H]1C[C@H](C)[C@H](S(C)(=O)=O)N1:

1: C1-C2-C3-C4 120°; C5-C7-S8-C9 85° | 0.0
2: C1-C2-C3-C4 131°; C5-C7-S8-C9 -168° | 0.6
3: C1-C2-C3-C4 -112°; C5-C7-S8-C9 85° | 1.3
4: C1-C2-C3-C4 122°; C5-C7-S8-C9 -168° | 4.1
5: C1-C2-C3-C4 -122°; C5-C7-S8-C9 166° | 6.2